Proton affinities, calculated (gas phase, 298.15 K, from a machine-learned potential, ±0.5 kcal/mol):

COC(=O)CC(C)C[N+](=O)[O-]:

ion formed: atom | proton affinity (kcal/mol)
- COC(=[OH+])CC(C)C[N+](=O)[O-]: O | 205.7

C1NC2SCCC2CS1:

- C1[NH2+]C2SCCC2CS1: N | 222.7
- C1CC2C[SH+]CNC2S1: S | 203.7
- C1NC2[SH+]CCC2CS1: S | 200.6

CS(=O)(=O)CNC(=O)OCC(N)=O:

- CS(=O)(=O)CNC(=O)OCC(N)=[OH+]: O | 219.0

C[Si](C)(C)c1ccc(OC(F)(F)F)o1:

- C[Si](C)(C)c1ccc([OH+]C(F)(F)F)o1: O | 161.1